## Bond strengths, computed (isolated molecules, 298.15 K, some bonds left out, ±0.5 kcal/mol)

### CS(=O)(=O)C1CCCC(N)N1

| bond | radicals formed | bond dissociation enthalpy (kcal/mol) |
| --- | --- | --- |
| C-S | [CH3] + NC1CCCC([S](=O)=O)N1 | 65.8 |
| C-S | C[S](=O)=O + NC1CCC[CH]N1 | 66.6 |
| C-N | CS(=O)(=O)C1CCC[CH]N1 + [NH2] | 83.9 |
| C-H | [CH2]S(=O)(=O)C1CCCC(N)N1 + [H] | 104.3 |
| C-H | CS(=O)(=O)[C]1CCCC(N)N1 + [H] | 87.7 |
| C-H | CS(=O)(=O)C1C[CH]CC(N)N1 + [H] | 99.4 |
| C-H | CS(=O)(=O)C1CC[CH]C(N)N1 + [H] | 100.8 |
| C-H | CS(=O)(=O)C1CCC[C](N)N1 + [H] | 92.6 |
| N-H | CS(=O)(=O)C1CCCC([NH])N1 + [H] | 102.1 |
| N-H | CS(=O)(=O)C1CCCC(N)[N]1 + [H] | 97.0 |

### CS(=O)(=O)C1CCCC(O)N1

| bond | radicals formed | bond dissociation enthalpy (kcal/mol) |
| --- | --- | --- |
| C-S | [CH3] + O=[S](=O)C1CCCC(O)N1 | 65.5 |
| C-S | C[S](=O)=O + OC1CCC[CH]N1 | 66.6 |
| C-O | CS(=O)(=O)C1CCC[CH]N1 + [OH] | 94.2 |
| C-H | [CH2]S(=O)(=O)C1CCCC(O)N1 + [H] | 104.8 |
| C-H | CS(=O)(=O)[C]1CCCC(O)N1 + [H] | 89.2 |
| C-H | CS(=O)(=O)C1[CH]CCC(O)N1 + [H] | 98.4 |
| C-H | CS(=O)(=O)C1C[CH]CC(O)N1 + [H] | 98.8 |
| C-H | CS(=O)(=O)C1CC[CH]C(O)N1 + [H] | 101.7 |
| C-H | CS(=O)(=O)C1CCC[C](O)N1 + [H] | 93.9 |
| O-H | CS(=O)(=O)C1CCCC([O])N1 + [H] | 106.7 |
| N-H | CS(=O)(=O)C1CCCC(O)[N]1 + [H] | 98.0 |

### CS(=O)(=O)C1CCCC(S(C)(=O)=O)N1

| bond | radicals formed | bond dissociation enthalpy (kcal/mol) |
| --- | --- | --- |
| C-S | [CH3] + CS(=O)(=O)C1CCCC([S](=O)=O)N1 | 70.4 |
| C-S | C[S](=O)=O + CS(=O)(=O)C1CCC[CH]N1 | 65.0 |
| C-H | [CH2]S(=O)(=O)C1CCCC(S(C)(=O)=O)N1 + [H] | 104.6 |
| C-H | CS(=O)(=O)[C]1CCCC(S(C)(=O)=O)N1 + [H] | 89.5 |
| C-H | CS(=O)(=O)C1[CH]CCC(S(C)(=O)=O)N1 + [H] | 99.7 |
| C-H | CS(=O)(=O)C1C[CH]CC(S(C)(=O)=O)N1 + [H] | 99.2 |
| N-H | CS(=O)(=O)C1CCCC(S(C)(=O)=O)[N]1 + [H] | 97.8 |

### CS(=O)(=O)C1CCCC(S)N1

| bond | radicals formed | bond dissociation enthalpy (kcal/mol) |
| --- | --- | --- |
| C-S | [CH3] + O=[S](=O)C1CCCC(S)N1 | 67.1 |
| C-S | C[S](=O)=O + SC1CCC[CH]N1 | 66.3 |
| C-S | CS(=O)(=O)C1CCC[CH]N1 + [SH] | 69.4 |
| C-H | [CH2]S(=O)(=O)C1CCCC(S)N1 + [H] | 104.3 |
| C-H | CS(=O)(=O)[C]1CCCC(S)N1 + [H] | 88.4 |
| C-H | CS(=O)(=O)C1C[CH]CC(S)N1 + [H] | 99.6 |
| C-H | CS(=O)(=O)C1CC[CH]C(S)N1 + [H] | 99.8 |
| C-H | CS(=O)(=O)C1CCC[C](S)N1 + [H] | 89.8 |
| S-H | CS(=O)(=O)C1CCCC([S])N1 + [H] | 87.6 |
| N-H | CS(=O)(=O)C1CCCC(S)[N]1 + [H] | 98.6 |

### CSC1CCCC(Br)N1

| bond | radicals formed | bond dissociation enthalpy (kcal/mol) |
| --- | --- | --- |
| C-S | [CH3] + [S]C1CCCC(Br)N1 | 71.7 |
| C-S | C[S] + BrC1CCC[CH]N1 | 65.2 |
| C-Br | CSC1CCC[CH]N1 + [Br] | 67.1 |
| C-H | [CH2]SC1CCCC(Br)N1 + [H] | 91.4 |
| C-H | CS[C]1CCCC(Br)N1 + [H] | 87.2 |
| C-H | CSC1[CH]CCC(Br)N1 + [H] | 96.9 |
| C-H | CSC1C[CH]CC(Br)N1 + [H] | 98.1 |
| C-H | CSC1CCC[C](Br)N1 + [H] | 93.6 |
| N-H | CSC1CCCC(Br)[N]1 + [H] | 97.9 |

### CSC1CCCC(C(=O)O)N1

| bond | radicals formed | bond dissociation enthalpy (kcal/mol) |
| --- | --- | --- |
| C-S | [CH3] + O=C(O)C1CCCC([S])N1 | 74.2 |
| C-S | C[S] + O=C(O)C1CCC[CH]N1 | 68.1 |
| C-C | CSC1CCC[CH]N1 + O=[C]O | 85.9 |
| C-O | CSC1CCCC([C]=O)N1 + [OH] | 109.1 |
| C-H | [CH2]SC1CCCC(C(=O)O)N1 + [H] | 93.6 |
| C-H | CS[C]1CCCC(C(=O)O)N1 + [H] | 89.7 |
| C-H | CSC1[CH]CCC(C(=O)O)N1 + [H] | 101.3 |
| C-H | CSC1C[CH]CC(C(=O)O)N1 + [H] | 99.1 |
| C-H | CSC1CC[CH]C(C(=O)O)N1 + [H] | 101.1 |
| N-H | CSC1CCCC(C(=O)O)[N]1 + [H] | 96.5 |

### CSC1CCCC(C(C)(C)C)N1

| bond | radicals formed | bond dissociation enthalpy (kcal/mol) |
| --- | --- | --- |
| C-S | [CH3] + CC(C)(C)C1CCCC([S])N1 | 73.6 |
| C-S | C[S] + CC(C)(C)C1CCC[CH]N1 | 67.6 |
| C-C | CSC1CCC[CH]N1 + C[C](C)C | 79.1 |
| C-C | CSC1CCCC([C](C)C)N1 + [CH3] | 87.0 |
| C-H | [CH2]SC1CCCC(C(C)(C)C)N1 + [H] | 93.0 |
| C-H | CS[C]1CCCC(C(C)(C)C)N1 + [H] | 88.4 |
| C-H | CSC1[CH]CCC(C(C)(C)C)N1 + [H] | 99.0 |
| C-H | CSC1C[CH]CC(C(C)(C)C)N1 + [H] | 98.9 |
| C-H | CSC1CC[CH]C(C(C)(C)C)N1 + [H] | 99.6 |
| C-H | CSC1CCC[C](C(C)(C)C)N1 + [H] | 92.0 |
| C-H | [CH2]C(C)(C)C1CCCC(SC)N1 + [H] | 101.5 |
| N-H | CSC1CCCC(C(C)(C)C)[N]1 + [H] | 94.8 |

### CSC1CCCC(C(C)=O)N1

| bond | radicals formed | bond dissociation enthalpy (kcal/mol) |
| --- | --- | --- |
| C-S | [CH3] + CC(=O)C1CCCC([S])N1 | 74.3 |
| C-S | C[S] + CC(=O)C1CCC[CH]N1 | 68.1 |
| C-C | CSC1CCC[CH]N1 + C[C]=O | 77.4 |
| C-C | CSC1CCCC([C]=O)N1 + [CH3] | 85.0 |
| C-H | [CH2]SC1CCCC(C(C)=O)N1 + [H] | 93.6 |
| C-H | CS[C]1CCCC(C(C)=O)N1 + [H] | 89.6 |
| C-H | CSC1[CH]CCC(C(C)=O)N1 + [H] | 100.2 |
| C-H | CSC1C[CH]CC(C(C)=O)N1 + [H] | 99.0 |
| C-H | CSC1CC[CH]C(C(C)=O)N1 + [H] | 101.5 |
| C-H | [CH2]C(=O)C1CCCC(SC)N1 + [H] | 96.5 |
| N-H | CSC1CCCC(C(C)=O)[N]1 + [H] | 97.2 |